Geometry of CN(C)c1cccc(S(=O)(=O)NCF)c1, C9H13FN2O2S, computed (isolated molecules, Å, at the energy minimum)

28
CN(C)c1cccc(S(=O)(=O)NCF)c1 C9H13FN2O2S
N -2.066 -0.979 0.732
H 1.828 -0.788 3.107
H -3.436 -2.492 1.062
H -2.823 0.381 -0.672
H 2.729 1.061 1.689
H -2.102 -1.070 -1.392
H 2.478 0.710 -3.717
O 0.538 2.943 -1.295
C 1.780 0.872 -2.901
S 1.631 2.301 -0.641
C -0.271 0.545 0.156
C -2.423 -2.235 1.357
C 1.767 0.614 1.489
H 3.325 1.111 -1.523
H 0.941 1.488 -3.208
H -0.355 -1.750 2.651
O 2.628 3.023 0.076
H -3.670 -1.152 -0.565
C 0.001 -0.953 2.018
C -0.799 -0.476 0.962
C -2.686 -0.692 -0.545
H -0.822 0.949 -0.677
C 1.251 -0.407 2.276
F 1.281 -0.379 -2.545
H -1.756 -3.055 1.068
N 2.453 1.513 -1.833
C 0.986 1.062 0.431
H -2.409 -2.144 2.442

Rotational constants (GHz): 0.864, 0.373, 0.317